Relaxed molecules: calculated positions (nm); atoms in the order of the SMILES, hydrogens last

COC[C@@H](O)[C@H](O)C(N)=O

Angles: C1–O2–C3 112°, O2–C3–C4 109°, C3–C4–O5 109°, C3–C4–C6 113°, O5–C4–C6 111°, C4–C6–O7 113°, C4–C6–C8 110°, O7–C6–C8 112°, C6–C8–N9 115°, C6–C8–O10 121°, N9–C8–O10 124°

C1: at (0.1626, -0.1816, 0.1335)
O2: at (0.0412, -0.1396, 0.0747)
C3: at (-0.0028, -0.0153, 0.1272)
C4: at (-0.1319, 0.0250, 0.0575)
O5: at (-0.1788, 0.1459, 0.1123)
C6: at (-0.1168, 0.0355, -0.0948)
O7: at (-0.0942, -0.0896, -0.1563)
C8: at (-0.0097, 0.1382, -0.1307)
N9: at (0.0759, 0.1001, -0.2270)
O10: at (-0.0044, 0.2469, -0.0743)
H11: at (0.1503, -0.1959, 0.2411)
H12: at (0.1903, -0.2760, 0.0875)
H13: at (0.2416, -0.1080, 0.1163)
H14: at (-0.0216, -0.0235, 0.2347)
H15: at (0.0738, 0.0616, 0.1116)
H16: at (-0.2074, -0.0513, 0.0767)
H17: at (-0.1256, 0.2159, 0.0714)
H18: at (-0.2109, 0.0748, -0.1336)
H19: at (-0.0379, -0.1398, -0.0958)
H20: at (0.1442, 0.1655, -0.2602)
H21: at (0.0619, 0.0113, -0.2716)

Nc1ccc([C@@H](O)CC(=O)CCF)cc1

Angles: N1–C2–C3 121°, N1–C2–C15 121°, C3–C2–C15 119°, C2–C3–C4 120°, C3–C4–C5 121°, C4–C5–C6 121°, C4–C5–C14 118°, C6–C5–C14 121°, C5–C6–O7 109°, C5–C6–C8 110°, O7–C6–C8 110°, C6–C8–C9 113°, C8–C9–O10 122°, C8–C9–C11 117°, O10–C9–C11 121°, C9–C11–C12 112°, C11–C12–F13 109°, C5–C14–C15 121°, C2–C15–C14 121°

N1: at (-0.2467, -0.2364, 0.4004)
C2: at (-0.1741, -0.2025, 0.2857)
C3: at (-0.0372, -0.1768, 0.2933)
C4: at (0.0331, -0.1379, 0.1800)
C5: at (-0.0306, -0.1229, 0.0573)
C6: at (0.0455, -0.0740, -0.0628)
O7: at (-0.0115, -0.1300, -0.1796)
C8: at (0.0413, 0.0786, -0.0696)
C9: at (0.1191, 0.1358, -0.1856)
O10: at (0.1705, 0.0650, -0.2703)
C11: at (0.1299, 0.2860, -0.1928)
C12: at (0.2051, 0.3324, -0.3153)
F13: at (0.2101, 0.4711, -0.3143)
C14: at (-0.1673, -0.1488, 0.0500)
C15: at (-0.2382, -0.1882, 0.1626)
H16: at (-0.3310, -0.2881, 0.3816)
H17: at (-0.1919, -0.2813, 0.4718)
H18: at (0.0142, -0.1879, 0.3879)
H19: at (0.1396, -0.1198, 0.1876)
H20: at (0.1501, -0.1053, -0.0534)
H21: at (0.0447, -0.1012, -0.2523)
H22: at (0.0792, 0.1224, 0.0231)
H23: at (-0.0627, 0.1113, -0.0787)
H24: at (0.0292, 0.3284, -0.1916)
H25: at (0.1792, 0.3221, -0.1022)
H26: at (0.3072, 0.2950, -0.3160)
H27: at (0.1554, 0.3011, -0.4068)
H28: at (-0.2178, -0.1398, -0.0452)
H29: at (-0.3444, -0.2082, 0.1552)

O[C@@H](Cc1ccc(Cl)cc1)[C@H](O)C(F)(F)F

Angles: O1–C2–C3 111°, O1–C2–C11 102°, C3–C2–C11 115°, C2–C3–C4 111°, C3–C4–C5 121°, C3–C4–C10 121°, C5–C4–C10 118°, C4–C5–C6 121°, C5–C6–C7 119°, C6–C7–Cl8 120°, C6–C7–C9 121°, Cl8–C7–C9 119°, C7–C9–C10 119°, C4–C10–C9 121°, C2–C11–O12 112°, C2–C11–C13 114°, O12–C11–C13 107°, C11–C13–F14 110°, C11–C13–F15 111°, C11–C13–F16 113°, F14–C13–F15 108°, F14–C13–F16 108°, F15–C13–F16 107°

O1: at (-0.1049, 0.0694, 0.1513)
C2: at (0.0315, 0.0656, 0.1108)
C3: at (0.0443, 0.0555, -0.0411)
C4: at (-0.0291, -0.0652, -0.0927)
C5: at (-0.1592, -0.0548, -0.1418)
C6: at (-0.2294, -0.1672, -0.1846)
C7: at (-0.1681, -0.2914, -0.1782)
Cl8: at (-0.2540, -0.4319, -0.2315)
C9: at (-0.0384, -0.3048, -0.1299)
C10: at (0.0299, -0.1917, -0.0875)
C11: at (0.0871, 0.1945, 0.1713)
O12: at (0.0183, 0.3075, 0.1248)
C13: at (0.2344, 0.2175, 0.1431)
F14: at (0.3043, 0.1066, 0.1718)
F15: at (0.2825, 0.3159, 0.2188)
F16: at (0.2593, 0.2490, 0.0161)
H17: at (-0.1515, -0.0024, 0.1075)
H18: at (0.0818, -0.0196, 0.1573)
H19: at (0.0050, 0.1466, -0.0862)
H20: at (0.1499, 0.0483, -0.0671)
H21: at (-0.2063, 0.0425, -0.1478)
H22: at (-0.3299, -0.1586, -0.2230)
H23: at (0.0078, -0.4023, -0.1264)
H24: at (0.1312, -0.2019, -0.0505)
H25: at (0.0790, 0.1852, 0.2801)
H26: at (-0.0752, 0.2873, 0.1354)

CC(=O)CC1=CCCC1

Angles: C1–C2–O3 122°, C1–C2–C4 116°, O3–C2–C4 121°, C2–C4–C5 110°, C4–C5–C6 127°, C4–C5–C9 122°, C6–C5–C9 111°, C5–C6–C7 112°, C6–C7–C8 103°, C7–C8–C9 105°, C5–C9–C8 103°

C1: at (-0.2794, -0.0300, 0.0097)
C2: at (-0.1955, 0.0259, -0.1021)
O3: at (-0.2224, 0.1304, -0.1572)
C4: at (-0.0720, -0.0541, -0.1403)
C5: at (0.0386, -0.0265, -0.0431)
C6: at (0.0953, -0.1137, 0.0408)
C7: at (0.2069, -0.0514, 0.1201)
C8: at (0.1844, 0.0993, 0.0979)
C9: at (0.1033, 0.1094, -0.0324)
H10: at (-0.3562, 0.0412, 0.0382)
H11: at (-0.2161, -0.0542, 0.0951)
H12: at (-0.3259, -0.1229, -0.0234)
H13: at (-0.0954, -0.1606, -0.1405)
H14: at (-0.0428, -0.0230, -0.2407)
H15: at (0.0687, -0.2184, 0.0472)
H16: at (0.3038, -0.0841, 0.0811)
H17: at (0.2046, -0.0788, 0.2256)
H18: at (0.1245, 0.1387, 0.1800)
H19: at (0.2772, 0.1560, 0.0945)
H20: at (0.1675, 0.1263, -0.1195)
H21: at (0.0307, 0.1907, -0.0311)